**Calculated conformers (gas phase, atoms numbered as in the SMILES, hydrogens last, from a machine-learned potential, ±0.1 kcal/mol)**

C1CC(OC[C@@H]2CCCC[C@@H]3CCC[C@H]32)C1

conformer	shape	ΔE (kcal/mol)
1	C2-C3-O4-C5 -177°; C3-O4-C5-C6 172°; O4-C5-C6-C7 -67°	0.00
2	C2-C3-O4-C5 177°; C3-O4-C5-C6 -179°; O4-C5-C6-C7 70°	0.59
3	C2-C3-O4-C5 -175°; C3-O4-C5-C6 -177°; O4-C5-C6-C7 -179°	1.13
4	C2-C3-O4-C5 179°; C3-O4-C5-C6 -175°; O4-C5-C6-C7 -55°	1.20
5	C2-C3-O4-C5 -168°; C3-O4-C5-C6 -74°; O4-C5-C6-C7 -58°	1.34

C1CC(OC[C@@H]2CCCC[C@H]3CCC[C@@H]32)C1

conformer	shape	ΔE (kcal/mol)
1	C2-C3-O4-C5 -72°; C3-O4-C5-C6 -177°; O4-C5-C6-C7 70°	0.00
2	C2-C3-O4-C5 -178°; C3-O4-C5-C6 177°; O4-C5-C6-C7 -60°	0.85
3	C2-C3-O4-C5 -177°; C3-O4-C5-C6 -178°; O4-C5-C6-C7 -52°	1.05
4	C2-C3-O4-C5 -177°; C3-O4-C5-C6 177°; O4-C5-C6-C7 -162°	1.20
5	C2-C3-O4-C5 -176°; C3-O4-C5-C6 -179°; O4-C5-C6-C7 51°	2.23

C1C[C@@H](OC[C@@H]2CNC[C@@H]3CSC[C@@H]32)CS1

conformer	shape	ΔE (kcal/mol)
1	C2-C3-O4-C5 -170°; C3-O4-C5-C6 -176°; O4-C5-C6-C7 179°; C5 on C6 equatorial; C11 on C10 equatorial; C13 on C14 axial	0.00
2	C2-C3-O4-C5 -172°; C3-O4-C5-C6 178°; O4-C5-C6-C7 -179°; C5 on C6 equatorial; C11 on C10 equatorial; C13 on C14 axial	0.92
3	C2-C3-O4-C5 -81°; C3-O4-C5-C6 -180°; O4-C5-C6-C7 179°; C5 on C6 equatorial; C11 on C10 equatorial; C13 on C14 axial	1.21
4	C2-C3-O4-C5 -165°; C3-O4-C5-C6 -179°; O4-C5-C6-C7 59°; C5 on C6 equatorial; C11 on C10 equatorial; C13 on C14 axial	1.46
5	C2-C3-O4-C5 -74°; C3-O4-C5-C6 -178°; O4-C5-C6-C7 -63°; C5 on C6 equatorial; C11 on C10 equatorial; C13 on C14 axial	1.55

C1C[C@@H](OC[C@H]2CNC[C@@H]3CSC[C@@H]23)CS1

conformer	shape	ΔE (kcal/mol)
1	C2-C3-O4-C5 -169°; C3-O4-C5-C6 -175°; O4-C5-C6-C7 65°; C5 on C6 axial; C11 on C10 equatorial; C13 on C14 equatorial	0.00
2	C2-C3-O4-C5 -175°; C3-O4-C5-C6 170°; O4-C5-C6-C7 155°; C5 on C6 axial; C11 on C10 equatorial; C13 on C14 equatorial	0.16
3	C2-C3-O4-C5 -174°; C3-O4-C5-C6 177°; O4-C5-C6-C7 -65°; C5 on C6 axial; C11 on C10 equatorial; C13 on C14 equatorial	0.45
4	C2-C3-O4-C5 -164°; C3-O4-C5-C6 86°; O4-C5-C6-C7 63°; C5 on C6 axial; C11 on C10 equatorial; C13 on C14 equatorial	1.62
5	C2-C3-O4-C5 -85°; C3-O4-C5-C6 -86°; O4-C5-C6-C7 163°; C5 on C6 axial; C11 on C10 equatorial; C13 on C14 equatorial	1.90

C1C[C@@]2(/N=N/[C@H]3CC[C@H]4CCSCC[C@@H]4S3)NCC[C@H]2CN1

conformer	shape	ΔE (kcal/mol)
1	C2-C3-N4-N5 115°; N4-N5-C6-C7 117°	0.00
2	C2-C3-N4-N5 109°; N4-N5-C6-C7 109°	0.11
3	C2-C3-N4-N5 111°; N4-N5-C6-C7 -118°	0.14
4	C2-C3-N4-N5 114°; N4-N5-C6-C7 137°	5.64

C1C[C@@]2(Oc3nnon3)SCSC[C@@H]2CN1

conformer	shape	ΔE (kcal/mol)
1	C2-C3-O4-C5 69°; C3-O4-C5-N6 112°; O4 on C3 axial; S10 on C3 equatorial; C13 on C14 equatorial; C2 on C3 equatorial; O4 on C3 axial; C15 on C14 equatorial	0.00
2	C2-C3-O4-C5 75°; C3-O4-C5-N6 -65°; O4 on C3 axial; S10 on C3 equatorial; C13 on C14 equatorial; C2 on C3 equatorial; O4 on C3 axial; C15 on C14 equatorial	0.18
3	C2-C3-O4-C5 65°; C3-O4-C5-N6 171°	4.73
4	C2-C3-O4-C5 81°; C3-O4-C5-N6 -39°	5.66